## Conformers, calculated (gas phase, atoms numbered as in the SMILES, hydrogens last, from a machine-learned potential, ±0.004 eV)

### N#CNC(=S)N[N+](=O)[O-]

conformer: shape | ΔE (eV)
- 1: C2-N3-C4-S5 0°; N3-C4-N6-N7 -2°; C4-N6-N7-O8 2°; hydrogen bond N3-H···O8 1.85 Å | 0.000
- 2: C2-N3-C4-S5 -162°; N3-C4-N6-N7 62°; C4-N6-N7-O8 159° | 0.202
- 3: C2-N3-C4-S5 178°; N3-C4-N6-N7 176°; C4-N6-N7-O8 -169° | 0.267

### C=C[C@@]1(CN)CN[C@@H](O[C@@H]2[C@@H](C)[C@@H](SC)[C@@H]2Cl)[C@@H]1C(C)=O

- 1: C1-C2-C3-C4 -4°; C2-C3-C4-N5 -162°; C3-C4-N5-H27 -60°; N7-C8-O9-C10 -97°; C8-O9-C10-C11 -171°; hydrogen bond N5-H···N7 2.26 Å | 0.000
- 2: C1-C2-C3-C4 8°; C2-C3-C4-N5 66°; C3-C4-N5-H27 78°; N7-C8-O9-C10 -79°; C8-O9-C10-C11 -168° | 0.016
- 3: C1-C2-C3-C4 108°; C2-C3-C4-N5 -61°; C3-C4-N5-H27 -172°; N7-C8-O9-C10 -170°; C8-O9-C10-C11 172° | 0.036
- 4: C1-C2-C3-C4 -120°; C2-C3-C4-N5 -63°; C3-C4-N5-H27 -162°; N7-C8-O9-C10 56°; C8-O9-C10-C11 -139° | 0.074
- 5: C1-C2-C3-C4 147°; C2-C3-C4-N5 -177°; C3-C4-N5-H27 -68°; N7-C8-O9-C10 -69°; C8-O9-C10-C11 -166° | 0.108

### C=C[C@@]1(CN)CN[C@@H](O[C@H]2[C@@H](C)[C@@H](SC)[C@@H]2Cl)[C@@H]1C(C)=O

- 1: C1-C2-C3-C4 10°; C2-C3-C4-N5 71°; C3-C4-N5-H27 177°; N7-C8-O9-C10 -66°; C8-O9-C10-C11 95° | 0.000
- 2: C1-C2-C3-C4 -115°; C2-C3-C4-N5 178°; C3-C4-N5-H27 -162°; N7-C8-O9-C10 -65°; C8-O9-C10-C11 93°; hydrogen bond N5-H···O21 2.15 Å; hydrogen bond N7-H···N5 2.25 Å | 0.014
- 3: C1-C2-C3-C4 6°; C2-C3-C4-N5 68°; C3-C4-N5-H27 78°; N7-C8-O9-C10 -167°; C8-O9-C10-C11 84° | 0.104
- 4: C1-C2-C3-C4 -115°; C2-C3-C4-N5 -57°; C3-C4-N5-H27 82°; N7-C8-O9-C10 -78°; C8-O9-C10-C11 94° | 0.156
- 5: C1-C2-C3-C4 2°; C2-C3-C4-N5 178°; C3-C4-N5-H27 67°; N7-C8-O9-C10 57°; C8-O9-C10-C11 107°; hydrogen bond N5-H···O21 2.26 Å | 0.181

### C=C[C@@]1(CN)CN[C@@H](O[C@H]2[C@@H](C)[C@H](SC)[C@@H]2Cl)[C@H]1C(C)=O

- 1: C1-C2-C3-C4 0°; C2-C3-C4-N5 -173°; C3-C4-N5-H27 -156°; N7-C8-O9-C10 -69°; C8-O9-C10-C11 94° | 0.000
- 2: C1-C2-C3-C4 95°; C2-C3-C4-N5 -65°; C3-C4-N5-H27 -67°; N7-C8-O9-C10 -60°; C8-O9-C10-C11 -170° | 0.044
- 3: C1-C2-C3-C4 -11°; C2-C3-C4-N5 -177°; C3-C4-N5-H27 -71°; N7-C8-O9-C10 -77°; C8-O9-C10-C11 106° | 0.101
- 4: C1-C2-C3-C4 19°; C2-C3-C4-N5 63°; C3-C4-N5-H27 -50°; N7-C8-O9-C10 -63°; C8-O9-C10-C11 100°; hydrogen bond N7-H···O21 2.26 Å | 0.103
- 5: C1-C2-C3-C4 -89°; C2-C3-C4-N5 -171°; C3-C4-N5-H27 166°; N7-C8-O9-C10 -73°; C8-O9-C10-C11 175° | 0.182

### C=C[C@@]1(CN)CN[C@H](O[C@@H]2[C@@H](C)[C@H](SC)[C@H]2Cl)[C@H]1C(C)=O

- 1: C1-C2-C3-C4 -110°; C2-C3-C4-N5 -45°; C3-C4-N5-H27 -45°; N7-C8-O9-C10 66°; C8-O9-C10-C11 -177°; hydrogen bond N5-H···O21 2.15 Å | 0.000
- 2: C1-C2-C3-C4 4°; C2-C3-C4-N5 177°; C3-C4-N5-H27 -77°; N7-C8-O9-C10 61°; C8-O9-C10-C11 -105° | 0.003
- 3: C1-C2-C3-C4 15°; C2-C3-C4-N5 67°; C3-C4-N5-H27 -65°; N7-C8-O9-C10 161°; C8-O9-C10-C11 -162° | 0.003
- 4: C1-C2-C3-C4 26°; C2-C3-C4-N5 66°; C3-C4-N5-H27 174°; N7-C8-O9-C10 62°; C8-O9-C10-C11 174° | 0.005
- 5: C1-C2-C3-C4 90°; C2-C3-C4-N5 -63°; C3-C4-N5-H27 57°; N7-C8-O9-C10 167°; C8-O9-C10-C11 -149° | 0.028

### CC(=O)C[C@@H]1C[C@@H]1/C=C\C(C)C

- 1: C1-C2-C4-C5 -162°; C2-C4-C5-C6 149°; C6-C7-C8-C9 -173°; C8-C9-C10-C11 -103° | 0.000
- 2: C1-C2-C4-C5 32°; C2-C4-C5-C6 138°; C6-C7-C8-C9 162°; C8-C9-C10-C11 -114° | 0.056
- 3: C1-C2-C4-C5 -178°; C2-C4-C5-C6 154°; C6-C7-C8-C9 50°; C8-C9-C10-C11 119° | 0.078
- 4: C1-C2-C4-C5 177°; C2-C4-C5-C6 -90°; C6-C7-C8-C9 -154°; C8-C9-C10-C11 126° | 0.093
- 5: C1-C2-C4-C5 171°; C2-C4-C5-C6 -87°; C6-C7-C8-C9 50°; C8-C9-C10-C11 121° | 0.106